Distorted molecules, calculated positions (bohr), displacements from the relaxed shape (bohr), forces (hartree/bohr, ±0.00018) and work on the way back, half of force times distance (hartree). Atoms in the order of the SMILES, hydrogens last

C=C/C=C(\C#CC)C(=O)c1ccc(F)cc1

| atom | x (bohr) | y (bohr) | z (bohr) | dx (bohr) | dy (bohr) | dz (bohr) | Fx (hartree/bohr) | Fy (hartree/bohr) | Fz (hartree/bohr) | work (hartree) |
| --- | --- | --- | --- | --- | --- | --- | --- | --- | --- | --- |
| C1 | 2.990 | 3.187 | -8.079 | 0.001 | -0.078 | 0.009 | 0.0073 | 0.0119 | -0.0152 | 0.0005 |
| C2 | 2.918 | 2.358 | -5.699 | 0.041 | 0.033 | 0.038 | 0.0112 | -0.0130 | 0.0021 | -0.0001 |
| C3 | 0.623 | 2.501 | -4.240 | -0.010 | -0.016 | -0.044 | 0.0006 | -0.0028 | 0.0170 | 0.0004 |
| C4 | 0.429 | 1.529 | -1.860 | 0.017 | -0.068 | -0.039 | -0.0182 | 0.0193 | -0.0023 | 0.0008 |
| C5 | 2.415 | 0.324 | -0.505 | -0.026 | -0.041 | 0.042 | -0.0084 | 0.0075 | -0.0129 | 0.0003 |
| C6 | 4.174 | -0.625 | 0.576 | 0.018 | 0.014 | -0.008 | 0.0012 | -0.0009 | 0.0021 | 0.0000 |
| C7 | 6.186 | -1.812 | 1.965 | -0.002 | 0.051 | -0.020 | -0.0046 | -0.0220 | -0.0042 | 0.0005 |
| C8 | -2.053 | 2.079 | -0.510 | 0.004 | 0.066 | -0.027 | -0.0043 | -0.0380 | 0.0246 | 0.0016 |
| O9 | -3.441 | 3.824 | -0.965 | -0.072 | 0.003 | 0.068 | 0.0038 | 0.0168 | -0.0145 | 0.0006 |
| C10 | -2.949 | 0.228 | 1.532 | -0.054 | 0.024 | 0.028 | 0.0109 | 0.0055 | -0.0114 | 0.0004 |
| C11 | -2.202 | -2.310 | 1.547 | -0.027 | 0.022 | 0.042 | 0.0135 | 0.0425 | -0.0341 | 0.0004 |
| C12 | -3.117 | -3.925 | 3.271 | -0.004 | 0.055 | -0.051 | 0.0009 | -0.0717 | 0.0342 | 0.0028 |
| C13 | -4.645 | -3.152 | 5.161 | 0.090 | -0.117 | 0.021 | -0.0305 | 0.1023 | 0.0002 | 0.0074 |
| F14 | -5.575 | -4.574 | 6.951 | 0.047 | 0.036 | 0.037 | -0.0012 | -0.0226 | 0.0112 | 0.0002 |
| C15 | -5.440 | -0.452 | 5.257 | 0.047 | 0.077 | 0.061 | 0.0166 | -0.0558 | -0.0189 | 0.0023 |
| C16 | -4.664 | 1.156 | 3.354 | -0.092 | 0.075 | 0.010 | 0.0226 | -0.0405 | 0.0024 | 0.0025 |
| H17 | 1.419 | 4.163 | -8.959 | 0.039 | -0.044 | -0.034 | -0.0038 | -0.0037 | 0.0039 | 0.0001 |
| H18 | 4.663 | 3.126 | -9.263 | -0.025 | 0.007 | -0.052 | 0.0003 | -0.0036 | 0.0057 | 0.0002 |
| H19 | 4.617 | 1.435 | -4.845 | 0.114 | 0.044 | 0.075 | -0.0191 | 0.0095 | -0.0069 | 0.0011 |
| H20 | -1.056 | 3.482 | -4.972 | -0.056 | 0.011 | 0.008 | 0.0104 | -0.0049 | 0.0009 | 0.0003 |
| H21 | 7.450 | -2.849 | 0.748 | -0.042 | -0.038 | 0.040 | 0.0059 | 0.0012 | -0.0072 | 0.0003 |
| H22 | 7.226 | -0.519 | 3.061 | -0.023 | -0.039 | -0.017 | 0.0139 | 0.0183 | 0.0115 | 0.0006 |
| H23 | 5.455 | -3.225 | 3.241 | 0.031 | 0.035 | -0.047 | -0.0065 | -0.0032 | 0.0061 | 0.0003 |
| H24 | -0.869 | -2.990 | 0.157 | 0.032 | 0.047 | 0.079 | -0.0017 | 0.0011 | -0.0008 | 0.0000 |
| H25 | -2.567 | -5.937 | 3.353 | 0.040 | 0.019 | 0.010 | -0.0012 | 0.0124 | -0.0068 | -0.0001 |
| H26 | -6.767 | 0.063 | 6.660 | -0.009 | -0.051 | 0.005 | -0.0083 | 0.0065 | 0.0136 | 0.0001 |
| H27 | -5.142 | 3.062 | 3.295 | 0.000 | 0.020 | 0.002 | -0.0113 | 0.0281 | -0.0004 | -0.0003 |

Sum of the work: 0.0234 hartree. Energy above the relaxed shape: 0.0240 hartree

c1ccc(C[C@H]2CC[C@H]2c2ccco2)cc1

| atom | x (bohr) | y (bohr) | z (bohr) | dx (bohr) | dy (bohr) | dz (bohr) | Fx (hartree/bohr) | Fy (hartree/bohr) | Fz (hartree/bohr) | work (hartree) |
| --- | --- | --- | --- | --- | --- | --- | --- | --- | --- | --- |
| C1 | 5.522 | 1.051 | -4.349 | 0.000 | 0.000 | 0.000 | -0.0001 | -0.0001 | -0.0001 | 0.0000 |
| C2 | 6.216 | -0.754 | -2.566 | 0.000 | 0.000 | 0.000 | -0.0001 | 0.0001 | 0.0000 | 0.0000 |
| C3 | 4.892 | -0.951 | -0.309 | 0.000 | 0.000 | 0.000 | -0.0006 | 0.0006 | 0.0000 | 0.0000 |
| C4 | 2.855 | 0.647 | 0.213 | 0.000 | 0.000 | 0.000 | 0.0007 | -0.0002 | -0.0007 | 0.0000 |
| C5 | 1.436 | 0.385 | 2.666 | 0.000 | 0.000 | 0.000 | 0.0000 | -0.0002 | 0.0004 | 0.0000 |
| C6 | -0.033 | -2.083 | 2.892 | 0.000 | 0.000 | 0.000 | -0.0006 | 0.0005 | -0.0001 | 0.0000 |
| C7 | -1.432 | -2.348 | 5.446 | 0.000 | 0.000 | 0.000 | 0.0000 | 0.0001 | 0.0002 | 0.0000 |
| C8 | -3.872 | -1.410 | 4.155 | 0.000 | 0.000 | 0.000 | -0.0002 | -0.0008 | -0.0001 | 0.0000 |
| C9 | -2.691 | -2.100 | 1.582 | 0.000 | 0.000 | 0.000 | -0.0003 | 0.0007 | 0.0004 | 0.0000 |
| C10 | -3.254 | -0.440 | -0.588 | 0.000 | 0.000 | 0.000 | -0.0035 | 0.0071 | -0.0033 | 0.0000 |
| C11 | -4.469 | 1.814 | -0.815 | 0.000 | 0.000 | 0.000 | -0.0059 | 0.0167 | -0.0212 | 0.0000 |
| C12 | -4.463 | 2.596 | -3.515 | -0.062 | 0.132 | -0.072 | 0.0616 | -0.1274 | 0.0575 | 0.0124 |
| C13 | -3.151 | 0.556 | -4.605 | 0.000 | 0.000 | 0.000 | -0.0196 | 0.0337 | 0.0043 | 0.0000 |
| O14 | -2.452 | -1.236 | -2.905 | 0.000 | 0.000 | 0.000 | -0.0043 | 0.0097 | -0.0056 | 0.0000 |
| C15 | 2.188 | 2.454 | -1.580 | 0.000 | 0.000 | 0.000 | 0.0001 | -0.0001 | 0.0002 | 0.0000 |
| C16 | 3.505 | 2.654 | -3.849 | 0.000 | 0.000 | 0.000 | 0.0000 | 0.0003 | 0.0002 | 0.0000 |
| H17 | 6.548 | 1.204 | -6.108 | 0.000 | 0.000 | 0.000 | 0.0001 | 0.0000 | -0.0001 | 0.0000 |
| H18 | 7.792 | -2.001 | -2.932 | 0.000 | 0.000 | 0.000 | 0.0001 | -0.0002 | -0.0001 | 0.0000 |
| H19 | 5.449 | -2.354 | 1.071 | 0.000 | 0.000 | 0.000 | 0.0001 | -0.0003 | 0.0003 | 0.0000 |
| H20 | 0.155 | 1.988 | 2.901 | 0.000 | 0.000 | 0.000 | 0.0000 | 0.0000 | 0.0000 | 0.0000 |
| H21 | 2.780 | 0.460 | 4.234 | 0.000 | 0.000 | 0.000 | 0.0000 | -0.0001 | 0.0000 | 0.0000 |
| H22 | 1.180 | -3.661 | 2.369 | 0.000 | 0.000 | 0.000 | 0.0003 | -0.0002 | -0.0001 | 0.0000 |
| H23 | -1.589 | -4.313 | 6.032 | 0.000 | 0.000 | 0.000 | 0.0001 | -0.0002 | 0.0000 | 0.0000 |
| H24 | -0.704 | -1.234 | 7.015 | 0.000 | 0.000 | 0.000 | 0.0001 | 0.0000 | -0.0001 | 0.0000 |
| H25 | -5.647 | -2.324 | 4.647 | 0.000 | 0.000 | 0.000 | 0.0004 | 0.0003 | -0.0001 | 0.0000 |
| H26 | -4.090 | 0.626 | 4.353 | 0.000 | 0.000 | 0.000 | 0.0000 | 0.0002 | 0.0000 | 0.0000 |
| H27 | -3.158 | -4.045 | 1.081 | 0.000 | 0.000 | 0.000 | -0.0001 | 0.0001 | 0.0000 | 0.0000 |
| H28 | -5.319 | 2.875 | 0.695 | 0.000 | 0.000 | 0.000 | 0.0001 | -0.0010 | 0.0023 | 0.0000 |
| H29 | -5.176 | 4.117 | -4.335 | 0.000 | 0.000 | 0.000 | -0.0294 | 0.0626 | -0.0340 | 0.0000 |
| H30 | -2.632 | 0.201 | -6.534 | 0.000 | 0.000 | 0.000 | 0.0013 | -0.0022 | -0.0004 | 0.0000 |
| H31 | 0.603 | 3.691 | -1.214 | 0.000 | 0.000 | 0.000 | -0.0001 | 0.0001 | 0.0000 | 0.0000 |
| H32 | 2.947 | 4.063 | -5.221 | 0.000 | 0.000 | 0.000 | 0.0000 | -0.0002 | 0.0001 | 0.0000 |

Sum of the work: 0.0124 hartree. Energy above the relaxed shape: 0.0121 hartree

C=CCCCCCl

| atom | x (bohr) | y (bohr) | z (bohr) | dx (bohr) | dy (bohr) | dz (bohr) | Fx (hartree/bohr) | Fy (hartree/bohr) | Fz (hartree/bohr) | work (hartree) |
| --- | --- | --- | --- | --- | --- | --- | --- | --- | --- | --- |
| C1 | 4.830 | -1.704 | 0.395 | -0.199 | -0.102 | 0.063 | 0.2154 | 0.0602 | 0.0014 | 0.0245 |
| C2 | 3.194 | -1.682 | -1.186 | 0.138 | 0.101 | 0.036 | -0.2082 | -0.0196 | -0.1143 | 0.0174 |
| C3 | 0.417 | -2.457 | -0.543 | -0.071 | 0.246 | -0.068 | 0.0458 | -0.0941 | 0.0168 | 0.0138 |
| C4 | -1.587 | -0.586 | -0.872 | -0.021 | 0.114 | -0.037 | -0.0139 | -0.0341 | 0.1250 | 0.0041 |
| C5 | -1.301 | 1.595 | 1.003 | -0.072 | 0.045 | 0.080 | 0.0399 | -0.0219 | -0.0311 | 0.0032 |
| C6 | -3.138 | 3.538 | 0.644 | 0.076 | -0.041 | 0.060 | -0.0675 | -0.0363 | -0.0617 | 0.0037 |
| Cl7 | -6.421 | 2.388 | 1.418 | -0.121 | -0.086 | -0.020 | 0.0217 | 0.0090 | 0.0000 | 0.0017 |
| H8 | 4.886 | -2.127 | 2.204 | 0.008 | 0.023 | -0.093 | -0.0087 | -0.0215 | 0.0831 | 0.0041 |
| H9 | 6.817 | -0.861 | -0.431 | -0.023 | 0.055 | -0.114 | -0.0415 | -0.0263 | 0.0282 | 0.0019 |
| H10 | 3.136 | -1.284 | -3.172 | -0.141 | -0.071 | 0.009 | 0.0240 | 0.0112 | -0.0070 | 0.0021 |
| H11 | 0.576 | -3.342 | 1.409 | 0.053 | -0.031 | -0.089 | -0.0100 | 0.0199 | -0.0131 | 0.0000 |
| H12 | -0.079 | -4.376 | -1.617 | -0.083 | -0.019 | -0.006 | 0.0108 | 0.0425 | 0.0097 | 0.0009 |
| H13 | -3.327 | -1.627 | -0.542 | 0.087 | -0.076 | -0.034 | -0.0069 | 0.0060 | 0.0026 | 0.0006 |
| H14 | -1.599 | -0.128 | -2.624 | -0.049 | -0.082 | 0.173 | -0.0030 | 0.0469 | -0.1180 | 0.0121 |
| H15 | 0.601 | 2.428 | 0.589 | -0.011 | 0.004 | 0.003 | -0.0120 | -0.0020 | 0.0074 | -0.0001 |
| H16 | -1.307 | 1.008 | 2.927 | -0.069 | 0.096 | 0.041 | 0.0026 | -0.0117 | 0.0145 | 0.0004 |
| H17 | -2.803 | 5.054 | 1.670 | 0.044 | -0.152 | -0.108 | 0.0073 | 0.0725 | 0.0530 | 0.0082 |
| H18 | -3.396 | 4.091 | -1.330 | -0.052 | -0.101 | 0.044 | 0.0044 | -0.0008 | 0.0036 | 0.0000 |

Sum of the work: 0.0984 hartree. Energy above the relaxed shape: 0.0962 hartree